Calculated positions (Å) and forces (eV/Å, ±0.009), one bond to hydrogen stretched or pressed. Atoms in the order of the SMILES, hydrogens last

molecule	bond	relaxed length (Å)	length (Å)	force on H, away from its neighbour (eV/Å)	energy above the relaxed shape (eV)
CCC[C@@](O)(OC)S(C)(=O)=O	C7–H20	1.08	0.96	6.45	0.37
CC(C)(C)[C@@H]1CO[C@@H](P(C)(C)=O)C1	C5–H23	1.10	0.97	6.18	0.36

**CCC[C@@](O)(OC)S(C)(=O)=O**

atom x y z Fx Fy Fz
C1 1.21 -2.70 0.71 -0.04 0.00 -0.02
C2 0.84 -1.23 0.58 0.00 -0.01 0.03
C3 -0.11 -1.01 -0.59 0.00 0.00 -0.01
C4 -0.65 0.40 -0.73 0.00 0.01 0.02
O5 -1.56 0.41 -1.77 0.00 -0.01 0.01
O6 -1.17 0.94 0.46 0.07 -0.01 -0.09
C7 -2.30 0.25 0.97 2.13 -3.54 -4.59
S8 0.66 1.62 -1.21 0.03 -0.04 0.01
C9 1.23 2.36 0.29 0.01 -0.01 -0.01
O10 1.75 0.92 -1.82 0.00 0.01 0.00
O11 -0.06 2.63 -1.95 -0.01 0.03 -0.02
H12 0.33 -3.31 0.88 0.01 0.01 0.00
H13 1.70 -3.06 -0.20 0.00 0.00 0.00
H14 1.90 -2.86 1.54 0.02 0.00 0.01
H15 0.38 -0.88 1.50 0.01 0.00 -0.02
H16 1.75 -0.64 0.42 0.00 0.00 0.00
H17 0.38 -1.26 -1.53 0.00 0.00 0.00
H18 -0.98 -1.67 -0.50 0.00 0.01 0.00
H19 -1.64 1.32 -2.08 0.00 0.01 0.00
H20 -2.63 0.79 1.69 -2.26 3.66 4.81
H21 -2.01 -0.73 1.36 0.02 -0.05 -0.08
H22 -3.06 0.13 0.21 0.03 -0.07 -0.07
H23 2.01 3.05 -0.03 0.00 0.00 0.00
H24 0.41 2.88 0.76 0.00 0.00 0.01
H25 1.64 1.59 0.93 -0.01 0.01 0.00

**CC(C)(C)[C@@H]1CO[C@@H](P(C)(C)=O)C1**

atom x y z Fx Fy Fz
C1 -2.79 -0.69 1.38 0.03 -0.02 0.02
C2 -1.90 -1.10 0.21 -0.07 0.01 -0.14
C3 -2.71 -1.01 -1.08 0.00 -0.03 0.00
C4 -1.45 -2.55 0.41 0.03 0.00 0.01
C5 -0.66 -0.20 0.20 -2.56 0.66 -5.23
C6 -0.89 1.29 0.00 -0.07 0.01 -0.14
O7 0.39 1.83 -0.28 0.01 0.01 0.03
C8 1.12 0.86 -1.05 -0.01 -0.01 0.02
P9 2.85 0.82 -0.47 0.01 -0.02 -0.03
C10 3.37 2.54 -0.56 0.03 0.01 0.00
C11 2.73 0.46 1.29 -0.02 0.02 0.02
O12 3.67 -0.13 -1.23 0.00 0.00 0.01
C13 0.39 -0.48 -0.88 -0.05 -0.01 -0.10
H14 -3.17 0.32 1.26 -0.01 0.02 0.00
H15 -2.25 -0.75 2.32 -0.02 0.00 -0.01
H16 -3.65 -1.36 1.45 0.01 0.00 0.01
H17 -3.11 -0.01 -1.25 -0.01 0.01 0.00
H18 -2.13 -1.29 -1.96 0.00 0.00 0.01
H19 -3.56 -1.69 -1.03 -0.01 0.00 -0.01
H20 -2.32 -3.21 0.49 -0.01 -0.01 0.01
H21 -0.86 -2.65 1.32 -0.01 -0.01 -0.01
H22 -0.85 -2.90 -0.43 0.00 0.01 0.01
H23 -0.23 -0.30 1.06 2.71 -0.67 5.51
H24 -1.28 1.81 0.88 0.01 0.00 0.01
H25 -1.57 1.48 -0.84 0.01 0.02 0.03
H26 1.14 1.17 -2.10 0.00 0.01 -0.02
H27 4.36 2.64 -0.10 -0.01 -0.01 -0.01
H28 3.45 2.82 -1.61 0.00 0.00 0.01
H29 2.66 3.18 -0.05 -0.01 0.01 0.00
H30 3.73 0.53 1.72 0.01 0.00 0.00
H31 2.07 1.17 1.79 0.00 0.00 -0.01
H32 2.37 -0.55 1.43 0.00 -0.01 -0.01
H33 1.08 -1.29 -0.61 0.00 0.01 0.01
H34 -0.08 -0.76 -1.82 0.02 0.00 0.00